**Isomers of C5H8BrF3O2 (computed, gas phase, 298.15 K, ±0.5 kcal/mol)**

| isomer | relative enthalpy (kcal/mol) |
| --- | --- |
| OCC[C@@H](Br)COC(F)(F)F | 0.0 |
| COC[C@@H](Br)COC(F)(F)F | 10.5 |